# Geometry and vibrations (calculated, isolated molecules, Å, at the energy minimum)

## NC(=O)CC(=S)OCCC(=O)O, C6H9NO4S

21
NC(=O)CC(=S)OCCC(=O)O
N 0.8054 -1.9529 -0.9012
C 1.6727 -2.2550 0.0888
O 2.3541 -3.2607 0.0960
C 1.7530 -1.2715 1.2611
C 1.5608 0.1656 0.8838
S 2.7635 1.2349 0.6509
O 0.2550 0.4291 0.7352
C -0.1172 1.7179 0.2353
C -1.6181 1.7136 0.0985
C -2.1007 0.7465 -0.9473
O -1.4009 0.0460 -1.6345
O -3.4388 0.7532 -1.0437
H 0.7353 -2.6038 -1.6617
H 0.2067 -1.1449 -0.8958
H 2.7299 -1.4093 1.7087
H 0.9816 -1.5610 1.9770
H 0.3797 1.8812 -0.7202
H 0.2176 2.4835 0.9330
H -2.0997 1.4655 1.0441
H -1.9676 2.7087 -0.1791
H -3.6726 0.1136 -1.7287

Vibrational wavenumbers, cm⁻¹: 35, 42, 58, 66, 95, 139, 181, 231, 268, 281, 368, 374, 416, 484, 513, 528, 539, 593, 629, 653, 679, 703, 795, 831, 873, 894, 969, 1010, 1063, 1095, 1116, 1170, 1184, 1233, 1247, 1284, 1295, 1327, 1352, 1384, 1413, 1443, 1457, 1464, 1504, 1636, 1766, 1811, 3065, 3069, 3071, 3114, 3127, 3174, 3577, 3717, 3766
Zero-point energy: 100.3 kcal/mol
Entropy at 298.15 K (vibrations below 60 cm^-1 counted as 60): 475.0 J/(mol K)
Rotational constants (GHz): 1.098, 0.521, 0.384

## NC(=O)CC(=S)OCF, C4H6FNO2S

15
NC(=O)CC(=S)OCF
N -1.8474 0.6046 -0.2061
C -1.0322 1.6840 -0.2244
O -1.4186 2.8051 -0.4774
C 0.4408 1.4422 0.1214
C 0.9653 0.0929 -0.2577
S 1.8365 -0.2317 -1.5815
O 0.5699 -0.8162 0.6784
C 0.8413 -2.1723 0.4569
F -0.1360 -2.6864 -0.3474
H -2.8181 0.7517 -0.4115
H -1.5247 -0.3095 0.0476
H 1.0037 2.2143 -0.3895
H 0.5402 1.5748 1.2002
H 0.7791 -2.6525 1.4272
H 1.8001 -2.3010 -0.0362

Vibrational wavenumbers, cm⁻¹: 26, 51, 61, 97, 197, 251, 302, 343, 377, 464, 515, 547, 625, 631, 669, 800, 870, 930, 1067, 1070, 1116, 1143, 1186, 1229, 1284, 1306, 1346, 1380, 1460, 1465, 1517, 1634, 1774, 3067, 3104, 3172, 3183, 3607, 3744
Zero-point energy: 68.1 kcal/mol
Entropy at 298.15 K (vibrations below 60 cm^-1 counted as 60): 415.2 J/(mol K)
Rotational constants (GHz): 2.016, 0.935, 0.742

## NC(=O)COC(=S)CC(F)(F)F, C5H6F3NO2S

18
NC(=O)COC(=S)CC(F)(F)F
N 2.4129 0.1660 -0.7740
C 2.3819 -1.0115 -0.1161
O 3.3459 -1.7276 0.0616
C 1.0425 -1.4269 0.4579
O 0.0207 -0.5557 -0.0351
C -1.1977 -0.6316 0.4961
S -1.6790 -1.6719 1.6428
C -2.1001 0.3889 -0.1502
C -1.5521 1.7978 -0.1133
F -2.4945 2.6650 -0.4899
F -0.5089 1.9744 -0.9374
F -1.1499 2.1414 1.1117
H 3.2931 0.4801 -1.1383
H 1.5853 0.7183 -0.8982
H 1.0851 -1.3708 1.5448
H 0.8277 -2.4543 0.1732
H -3.0569 0.3916 0.3610
H -2.2560 0.1268 -1.1967

Vibrational wavenumbers, cm⁻¹: 21, 41, 53, 72, 92, 166, 198, 238, 282, 317, 321, 371, 466, 510, 536, 540, 546, 551, 617, 677, 687, 835, 856, 901, 928, 1024, 1052, 1106, 1124, 1180, 1243, 1250, 1288, 1300, 1326, 1371, 1409, 1423, 1466, 1482, 1625, 1780, 3079, 3084, 3138, 3166, 3605, 3744
Zero-point energy: 75.9 kcal/mol
Entropy at 298.15 K (vibrations below 60 cm^-1 counted as 60): 469.1 J/(mol K)
Rotational constants (GHz): 1.065, 0.539, 0.387

## NC(=O)COC(=S)CCl, C4H6ClNO2S

15
NC(=O)COC(=S)CCl
N 1.0504 1.5022 -0.7881
C -0.1810 1.4362 -1.3366
O -0.7267 2.3509 -1.9177
C -0.8798 0.0877 -1.2580
O -0.2514 -0.8274 -0.3562
C -0.5056 -0.7056 0.9497
S -1.5520 0.3158 1.6491
C 0.3588 -1.6691 1.7119
Cl 2.0643 -1.1381 1.6079
H 1.5204 2.3887 -0.7970
H 1.4489 0.7336 -0.2802
H -0.8217 -0.3867 -2.2335
H -1.9161 0.2558 -0.9797
H 0.0827 -1.6833 2.7576
H 0.3087 -2.6606 1.2707

Vibrational wavenumbers, cm⁻¹: 47, 54, 65, 88, 190, 298, 302, 327, 340, 426, 506, 536, 596, 625, 670, 761, 764, 876, 916, 1028, 1060, 1103, 1153, 1239, 1271, 1296, 1338, 1392, 1403, 1471, 1478, 1631, 1780, 3101, 3105, 3166, 3198, 3592, 3730
Zero-point energy: 67.1 kcal/mol
Entropy at 298.15 K (vibrations below 60 cm^-1 counted as 60): 420.8 J/(mol K)
Rotational constants (GHz): 1.647, 0.806, 0.642

## NC(=O)COC(=S)COc1ccccc1, C10H11NO3S

26
NC(=O)COC(=S)COc1ccccc1
N -2.3167 0.0546 -0.0003
C -2.5964 0.3788 -1.2781
O -3.6791 0.7684 -1.6692
C -1.4529 0.2860 -2.2684
O -0.3696 -0.4546 -1.6963
C 0.8501 -0.2881 -2.1843
S 1.2807 0.6283 -3.4557
C 1.8636 -1.1127 -1.4088
O 1.3913 -1.6153 -0.1829
C 1.0989 -0.7112 0.7976
C 1.3716 0.6517 0.7175
C 1.0083 1.4817 1.7772
C 0.3814 0.9686 2.9034
C 0.1177 -0.3980 2.9733
C 0.4718 -1.2371 1.9274
H -3.0498 0.1465 0.6783
H -1.4055 -0.2576 0.2851
H -1.7994 -0.2059 -3.1737
H -1.1183 1.2906 -2.5247
H 2.7694 -0.5180 -1.2892
H 2.1098 -1.9864 -2.0090
H 1.8475 1.0806 -0.1523
H 1.2179 2.5397 1.7084
H 0.1016 1.6213 3.7168
H -0.3666 -0.8133 3.8457
H 0.2728 -2.2986 1.9621

Vibrational wavenumbers, cm⁻¹: 31, 42, 43, 55, 78, 108, 192, 198, 230, 276, 278, 332, 341, 419, 450, 487, 498, 518, 542, 546, 567, 616, 631, 676, 706, 769, 798, 816, 840, 900, 907, 983, 1001, 1014, 1015, 1022, 1045, 1058, 1091, 1099, 1108, 1172, 1198, 1219, 1248, 1262, 1292, 1304, 1337, 1360, 1369, 1406, 1423, 1481, 1485, 1494, 1534, 1619, 1638, 1650, 1774, 3066, 3078, 3123, 3142, 3187, 3193, 3204, 3208, 3215, 3587, 3727
Zero-point energy: 126.3 kcal/mol
Entropy at 298.15 K (vibrations below 60 cm^-1 counted as 60): 504.6 J/(mol K)
Rotational constants (GHz): 0.645, 0.454, 0.321

## NC(=O)COC(=S)Cc1ccc(N)cc1, C10H12N2O2S

27
NC(=O)COC(=S)Cc1ccc(N)cc1
N -0.4778 -2.1230 0.0252
C -1.6994 -2.5791 -0.3210
O -2.1194 -3.6876 -0.0556
C -2.5649 -1.6397 -1.1463
O -2.0311 -0.3186 -1.2430
C -2.2876 0.5564 -0.2606
S -3.2866 0.3173 0.9996
C -1.4228 1.7748 -0.4555
C -0.0059 1.4145 -0.0760
C 0.9310 1.0462 -1.0390
C 2.2069 0.6310 -0.6781
C 2.5777 0.5725 0.6666
N 3.8331 0.0950 1.0387
C 1.6400 0.9394 1.6362
C 0.3690 1.3519 1.2664
H 0.1021 -2.7174 0.5883
H -0.1688 -1.1920 -0.1920
H -3.5616 -1.6265 -0.7149
H -2.5993 -2.0157 -2.1651
H -1.4656 2.0733 -1.5032
H -1.8050 2.5786 0.1665
H 0.6603 1.0783 -2.0863
H 2.9187 0.3473 -1.4424
H 4.1510 0.4116 1.9392
H 4.5464 0.2006 0.3372
H 1.9092 0.8942 2.6835
H -0.3497 1.6164 2.0314

Vibrational wavenumbers, cm⁻¹: 31, 37, 46, 47, 73, 102, 163, 232, 282, 292, 304, 327, 348, 361, 406, 417, 432, 472, 504, 518, 542, 607, 618, 636, 651, 672, 720, 765, 800, 834, 845, 862, 874, 926, 956, 976, 1028, 1034, 1054, 1092, 1096, 1140, 1149, 1200, 1219, 1239, 1270, 1300, 1311, 1335, 1346, 1359, 1388, 1403, 1469, 1472, 1480, 1557, 1623, 1631, 1657, 1674, 1773, 3068, 3099, 3144, 3163, 3172, 3172, 3187, 3189, 3570, 3585, 3674, 3723
Zero-point energy: 134.0 kcal/mol
Entropy at 298.15 K (vibrations below 60 cm^-1 counted as 60): 511.0 J/(mol K)
Rotational constants (GHz): 0.800, 0.370, 0.307